Bond strengths, calculated (gas phase, 298.15 K, from a machine-learned potential, ±0.02 eV)

CC(=O)CCC(O)(O)N(C)C:

bond: radicals formed | bond dissociation enthalpy (eV)
- C-C: [CH3] + CN(C)C(O)(O)CC[C]=O | 3.767
- C-C: C[C]=O + [CH2]CC(O)(O)N(C)C | 3.714
- C-C: [CH2]C(C)=O + [CH2]C(O)(O)N(C)C | 3.799
- C-C: [CH2]CC(C)=O + CN(C)[C](O)O | 3.867
- C-O: CC(=O)CC[C](O)N(C)C + [OH] | 4.309
- C-N: CC(=O)CC[C](O)O + C[N]C | 3.508
- C-N: C[N]C(O)(O)CCC(C)=O + [CH3] | 3.461
- C-H: [CH2]C(=O)CCC(O)(O)N(C)C + [H] | 4.188
- C-H: CC(=O)[CH]CC(O)(O)N(C)C + [H] | 3.942
- C-H: CC(=O)C[CH]C(O)(O)N(C)C + [H] | 4.283
- O-H: CC(=O)CCC([O])(O)N(C)C + [H] | 4.527
- C-H: [CH2]N(C)C(O)(O)CCC(C)=O + [H] | 3.979

C=Cc1cccc(OCCO)c1:

- C-C: [CH]=C + OCCOc1c[c]ccc1 | 5.024
- C-O: C=Cc1c[c]ccc1 + [O]CCO | 4.433
- C-O: C=Cc1cccc([O])c1 + [CH2]CO | 2.992
- C-C: [CH2]Oc1cccc(C=C)c1 + [CH2]O | 3.736
- C-O: [CH2]COc1cccc(C=C)c1 + [OH] | 4.161
- C-H: [CH]=Cc1cccc(OCCO)c1 + [H] | 4.804
- C-H: C=[C]c1cccc(OCCO)c1 + [H] | 4.477
- C-H: C=Cc1[c]ccc(OCCO)c1 + [H] | 4.915
- C-H: C=Cc1c[c]cc(OCCO)c1 + [H] | 4.884
- C-H: C=Cc1cc[c]c(OCCO)c1 + [H] | 4.908
- C-H: C=Cc1cccc(O[CH]CO)c1 + [H] | 4.212
- C-H: C=Cc1cccc(OC[CH]O)c1 + [H] | 4.152
- O-H: C=Cc1cccc(OCC[O])c1 + [H] | 4.639
- C-H: C=Cc1[c]c(OCCO)ccc1 + [H] | 4.869